Conformers, calculated (isolated molecules, atoms numbered as in the SMILES, hydrogens last, machine-learned potential, ±0.4 kJ/mol):

**C#CC[C@H](C#N)OC(C)=O**

conformer: shape | relative energy (kJ/mol)
- 1: C2-C3-C4-C5 -175°; C3-C4-O7-C8 -157°; C4-O7-C8-C9 -180° | 0.0
- 2: C2-C3-C4-C5 -63°; C3-C4-O7-C8 -86°; C4-O7-C8-C9 -179° | 0.8
- 3: C2-C3-C4-C5 -63°; C3-C4-O7-C8 -162°; C4-O7-C8-C9 -178° | 1.4
- 4: C2-C3-C4-C5 62°; C3-C4-O7-C8 -81°; C4-O7-C8-C9 179° | 1.7
- 5: C2-C3-C4-C5 60°; C3-C4-O7-C8 -161°; C4-O7-C8-C9 -178° | 4.0

**C#CC[C@H](C#N)S(C)(=O)=O**

- 1: C2-C3-C4-C5 -65°; C3-C4-S7-C8 175° | 0.0
- 2: C2-C3-C4-C5 54°; C3-C4-S7-C8 81° | 0.4
- 3: C2-C3-C4-C5 -64°; C3-C4-S7-C8 74° | 2.9
- 4: C2-C3-C4-C5 -162°; C3-C4-S7-C8 170° | 9.1
- 5: C2-C3-C4-C5 49°; C3-C4-S7-C8 -175° | 10.3

**C#CC[C@H](Cl)C#N**

- 1: C2-C3-C4-Cl5 -175° | 0.0
- 2: C2-C3-C4-Cl5 -65° | 1.3
- 3: C2-C3-C4-Cl5 63° | 3.7

**C#CCC[C@H](C#N)C(C)(C)C**

- 1: C2-C3-C4-C5 -64°; C3-C4-C5-C6 -64°; C4-C5-C8-C9 -63° | 0.0
- 2: C2-C3-C4-C5 -178°; C3-C4-C5-C6 -61°; C4-C5-C8-C9 61° | 3.3
- 3: C2-C3-C4-C5 59°; C3-C4-C5-C6 -140°; C4-C5-C8-C9 67° | 11.6
- 4: C2-C3-C4-C5 59°; C3-C4-C5-C6 -90°; C4-C5-C8-C9 58° | 12.8
- 5: C2-C3-C4-C5 -177°; C3-C4-C5-C6 -133°; C4-C5-C8-C9 66° | 13.6

**C#CCC[C@H](C#N)C(F)(F)F**

- 1: C2-C3-C4-C5 -60°; C3-C4-C5-C6 -63°; C4-C5-C8-F9 59° | 0.0
- 2: C2-C3-C4-C5 -178°; C3-C4-C5-C6 -61°; C4-C5-C8-F9 -179° | 5.7
- 3: C2-C3-C4-C5 55°; C3-C4-C5-C6 -168°; C4-C5-C8-F9 175° | 6.3
- 4: C2-C3-C4-C5 -174°; C3-C4-C5-C6 57°; C4-C5-C8-F9 -52° | 8.8
- 5: C2-C3-C4-C5 170°; C3-C4-C5-C6 -173°; C4-C5-C8-F9 52° | 12.2

**C#CCC[C@H](C#N)CC#N**

- 1: C2-C3-C4-C5 -60°; C3-C4-C5-C6 -61°; C4-C5-C8-C9 -61° | 0.0
- 2: C2-C3-C4-C5 -61°; C3-C4-C5-C6 -62°; C4-C5-C8-C9 56° | 2.1
- 3: C2-C3-C4-C5 179°; C3-C4-C5-C6 -62°; C4-C5-C8-C9 -63° | 4.4
- 4: C2-C3-C4-C5 76°; C3-C4-C5-C6 58°; C4-C5-C8-C9 -59° | 4.8
- 5: C2-C3-C4-C5 -61°; C3-C4-C5-C6 -62°; C4-C5-C8-C9 -175° | 4.8